Computed conformers (isolated molecules, atoms numbered as in the SMILES, hydrogens last, ±0.004 eV):

C=CC/C=C/CCF

conformer: shape | energy above the lowest (eV)
1: C1-C2-C3-C4 116°; C2-C3-C4-C5 117°; C4-C5-C6-C7 120°; C5-C6-C7-F8 63° | 0.000
2: C1-C2-C3-C4 116°; C2-C3-C4-C5 117°; C4-C5-C6-C7 -120°; C5-C6-C7-F8 -64° | 0.001
3: C1-C2-C3-C4 -9°; C2-C3-C4-C5 118°; C4-C5-C6-C7 115°; C5-C6-C7-F8 176° | 0.007
4: C1-C2-C3-C4 10°; C2-C3-C4-C5 -115°; C4-C5-C6-C7 115°; C5-C6-C7-F8 176° | 0.009
5: C1-C2-C3-C4 -116°; C2-C3-C4-C5 12°; C4-C5-C6-C7 114°; C5-C6-C7-F8 176° | 0.010

C=C(/C=C/c1ccc(F)cc1)OC(F)(F)F

1: C1-C2-C3-C4 180°; C3-C4-C5-C6 174°; C1-C2-O12-C13 -3°; C2-O12-C13-F14 62° | 0.000
2: C1-C2-C3-C4 180°; C3-C4-C5-C6 -174°; C1-C2-O12-C13 75°; C2-O12-C13-F14 -70° | 0.020
3: C1-C2-C3-C4 178°; C3-C4-C5-C6 175°; C1-C2-O12-C13 74°; C2-O12-C13-F14 51° | 0.020
4: C1-C2-C3-C4 32°; C3-C4-C5-C6 13°; C1-C2-O12-C13 7°; C2-O12-C13-F14 58° | 0.116

C=C(/C=C\c1ccc(F)cc1)OC(F)(F)F

1: C1-C2-C3-C4 -159°; C3-C4-C5-C6 -143°; C1-C2-O12-C13 20°; C2-O12-C13-F14 53° | 0.000
2: C1-C2-C3-C4 172°; C3-C4-C5-C6 -47°; C1-C2-O12-C13 85°; C2-O12-C13-F14 171° | 0.005
3: C1-C2-C3-C4 -42°; C3-C4-C5-C6 140°; C1-C2-O12-C13 121°; C2-O12-C13-F14 -169° | 0.020
4: C1-C2-C3-C4 44°; C3-C4-C5-C6 42°; C1-C2-O12-C13 2°; C2-O12-C13-F14 179° | 0.023

COc1ccc([C@H]2CC[C@H](OC(C)=O)CC2)cc1

1: C1-O2-C3-C4 2°; C5-C6-C7-C8 126°; C9-C10-O11-C12 82°; C10-O11-C12-C13 -180°; C6 on C7 equatorial; O11 on C10 equatorial | 0.000
2: C1-O2-C3-C4 0°; C5-C6-C7-C8 -64°; C9-C10-O11-C12 156°; C10-O11-C12-C13 177°; C6 on C7 equatorial; O11 on C10 equatorial | 0.003
3: C1-O2-C3-C4 180°; C5-C6-C7-C8 118°; C9-C10-O11-C12 -64°; C10-O11-C12-C13 180°; C6 on C7 equatorial; O11 on C10 equatorial | 0.119
4: C1-O2-C3-C4 178°; C5-C6-C7-C8 -63°; C9-C10-O11-C12 161°; C10-O11-C12-C13 -180° | 0.257
5: C1-O2-C3-C4 180°; C5-C6-C7-C8 -60°; C9-C10-O11-C12 79°; C10-O11-C12-C13 -179° | 0.258

CC(=O)Nc1cccc(NC(=O)CC#N)c1

1: C1-C2-N4-C5 -178°; C2-N4-C5-C6 1°; C8-C9-N10-C11 -179°; C9-N10-C11-O12 0°; N10-C11-C13-C14 0° | 0.000
2: C1-C2-N4-C5 -178°; C2-N4-C5-C6 -1°; C8-C9-N10-C11 180°; C9-N10-C11-O12 0°; N10-C11-C13-C14 -1° | 0.000
3: C1-C2-N4-C5 176°; C2-N4-C5-C6 -176°; C8-C9-N10-C11 -1°; C9-N10-C11-O12 1°; N10-C11-C13-C14 1° | 0.016
4: C1-C2-N4-C5 -178°; C2-N4-C5-C6 -1°; C8-C9-N10-C11 -2°; C9-N10-C11-O12 0°; N10-C11-C13-C14 0° | 0.058
5: C1-C2-N4-C5 -176°; C2-N4-C5-C6 176°; C8-C9-N10-C11 -2°; C9-N10-C11-O12 2°; N10-C11-C13-C14 -158° | 0.145